Conformers, calculated (isolated molecules, atoms numbered as in the SMILES, hydrogens last, ±0.1 kcal/mol)

COc1cc(NC(C)=O)cc(Cl)c1OCCO

{"conformer": "1", "shape": "C1-O2-C3-C4 2°; C4-C5-N6-C7 1°; C5-N6-C7-C8 -179°; C11-C13-O14-C15 -75°; C13-O14-C15-C16 -127°", "delta_e_kcal_per_mol": 0.00}
{"conformer": "2", "shape": "C1-O2-C3-C4 -1°; C4-C5-N6-C7 -2°; C5-N6-C7-C8 -177°; C11-C13-O14-C15 -117°; C13-O14-C15-C16 155°", "delta_e_kcal_per_mol": 0.64}
{"conformer": "3", "shape": "C1-O2-C3-C4 -1°; C4-C5-N6-C7 -3°; C5-N6-C7-C8 -178°; C11-C13-O14-C15 -111°; C13-O14-C15-C16 163°", "delta_e_kcal_per_mol": 0.67}
{"conformer": "4", "shape": "C1-O2-C3-C4 -103°; C4-C5-N6-C7 5°; C5-N6-C7-C8 -180°; C11-C13-O14-C15 -75°; C13-O14-C15-C16 -110°", "delta_e_kcal_per_mol": 2.33}
{"conformer": "5", "shape": "C1-O2-C3-C4 -1°; C4-C5-N6-C7 -178°; C5-N6-C7-C8 177°; C11-C13-O14-C15 -117°; C13-O14-C15-C16 152°", "delta_e_kcal_per_mol": 2.38}

c1ccc(CS[C@H]2C[C@H]3CNCO[C@H]3C2)cc1

{"conformer": "1", "shape": "C3-C4-C5-S6 -116°; C4-C5-S6-C7 57°; C5-S6-C7-C8 67°", "delta_e_kcal_per_mol": 0.00}
{"conformer": "2", "shape": "C3-C4-C5-S6 120°; C4-C5-S6-C7 -55°; C5-S6-C7-C8 180°", "delta_e_kcal_per_mol": 0.13}
{"conformer": "3", "shape": "C3-C4-C5-S6 -67°; C4-C5-S6-C7 -57°; C5-S6-C7-C8 89°", "delta_e_kcal_per_mol": 0.30}
{"conformer": "4", "shape": "C3-C4-C5-S6 -113°; C4-C5-S6-C7 56°; C5-S6-C7-C8 156°", "delta_e_kcal_per_mol": 0.63}
{"conformer": "5", "shape": "C3-C4-C5-S6 -65°; C4-C5-S6-C7 -58°; C5-S6-C7-C8 174°", "delta_e_kcal_per_mol": 0.92}